Computed conformers (gas phase, atoms numbered as in the SMILES, hydrogens last, ±0.4 kJ/mol)

C=C[C@@H]1CCN=N1

{"conformer": "1", "shape": "C1-C2-C3-C4 -121°", "energy_above_the_lowest_kj_per_mol": 0.0}
{"conformer": "2", "shape": "C1-C2-C3-C4 -17°", "energy_above_the_lowest_kj_per_mol": 0.2}
{"conformer": "3", "shape": "C1-C2-C3-C4 106°", "energy_above_the_lowest_kj_per_mol": 1.0}

CC(=O)N[C@@H]1CCN=N1

{"conformer": "1", "shape": "C1-C2-N4-C5 171°; C2-N4-C5-C6 54°", "energy_above_the_lowest_kj_per_mol": 0.0}
{"conformer": "2", "shape": "C1-C2-N4-C5 -174°; C2-N4-C5-C6 -78°", "energy_above_the_lowest_kj_per_mol": 0.9}
{"conformer": "3", "shape": "C1-C2-N4-C5 -173°; C2-N4-C5-C6 -78°", "energy_above_the_lowest_kj_per_mol": 3.8}
{"conformer": "4", "shape": "C1-C2-N4-C5 15°; C2-N4-C5-C6 -168°", "energy_above_the_lowest_kj_per_mol": 9.2}

CC(C)(C)[C@@H]1CCN=N1

{"conformer": "1", "shape": "C1-C2-C5-C6 -176°", "energy_above_the_lowest_kj_per_mol": 0.0}
{"conformer": "2", "shape": "C1-C2-C5-C6 -66°", "energy_above_the_lowest_kj_per_mol": 1.2}

CC(C)[C@@H]1CCN=N1

{"conformer": "1", "shape": "C1-C2-C4-C5 -59°", "energy_above_the_lowest_kj_per_mol": 0.0}
{"conformer": "2", "shape": "C1-C2-C4-C5 52°", "energy_above_the_lowest_kj_per_mol": 0.8}
{"conformer": "3", "shape": "C1-C2-C4-C5 -65°", "energy_above_the_lowest_kj_per_mol": 1.5}
{"conformer": "4", "shape": "C1-C2-C4-C5 -171°", "energy_above_the_lowest_kj_per_mol": 2.8}

COC(=O)[C@@H]1CCN=N1

{"conformer": "1", "shape": "C1-O2-C3-O4 2°; O2-C3-C5-C6 -157°", "energy_above_the_lowest_kj_per_mol": 0.0}
{"conformer": "2", "shape": "C1-O2-C3-O4 3°; O2-C3-C5-C6 -158°", "energy_above_the_lowest_kj_per_mol": 0.8}
{"conformer": "3", "shape": "C1-O2-C3-O4 2°; O2-C3-C5-C6 -158°", "energy_above_the_lowest_kj_per_mol": 1.2}
{"conformer": "4", "shape": "C1-O2-C3-O4 -2°; O2-C3-C5-C6 58°", "energy_above_the_lowest_kj_per_mol": 4.8}

CO[C@@H]1CCN=N1

{"conformer": "1", "shape": "C1-O2-C3-C4 -173°", "energy_above_the_lowest_kj_per_mol": 0.0}
{"conformer": "2", "shape": "C1-O2-C3-C4 -176°", "energy_above_the_lowest_kj_per_mol": 1.5}
{"conformer": "3", "shape": "C1-O2-C3-C4 -88°", "energy_above_the_lowest_kj_per_mol": 11.4}
{"conformer": "4", "shape": "C1-O2-C3-C4 -76°", "energy_above_the_lowest_kj_per_mol": 11.5}